Tautomeric equilibria, calculated (isolated molecules, 298.15 K, ±0.5 kcal/mol):

tautomer A                tautomer B                ΔH (A to B) (kcal/mol)  ΔG (A to B) (kcal/mol)
COC(=O)CN(C)C(=O)CC(N)=O  COC(O)=CN(C)C(=O)CC(N)=O  23.4                    23.0
COC(=O)CN(C)C(=O)CC(N)=O  COC(=O)CN(C)C(O)=CC(N)=O  8.1                     8.2
COC(=O)CN(C)C(=O)CC(N)=O  COC(O)=CN(C)C(=O)CC(=N)O  37.6                    36.8
COC(=O)CN(C)C(=O)CC(N)=O  COC(=O)CN(C)C(=O)C=C(N)O  8.2                     8.4
COC(=O)CN(C)C(=O)CC=O     COC(O)=CN(C)C(=O)C=CO     25.7                    26.1
COC(=O)CN(C)C(=O)CC=O     COC(O)=CN(C)C(=O)CC=O     22.9                    23.4
COC(=O)CN(C)C(=O)CC=O     COC(=O)CN(C)C(O)=CC=O     1.1                     2.2
COC(=O)CN(C)C(=O)CC=O     COC(O)=CN(C)C(O)=CC=O     25.7                    26.8
COC(=O)CN(C)C(=O)CCO      COC(O)=CN(C)C(O)=CCO      47.6                    47.4
COC(=O)CN(C)C(=O)CCO      COC(O)=CN(C)C(=O)CCO      22.5                    22.9
COC(=O)CN(C)C(=O)CCO      COC(=O)CN(C)C(O)=CCO      23.6                    23.8
COC(=O)CN(C)C(=O)CCl      COC(=O)CN(C)C(O)=CCl      20.1                    20.5
COC(=O)CN(C)C(=O)CCl      COC(O)=CN(C)C(O)=CCl      49.5                    49.1
COC(=O)CN(C)C(=O)CCl      COC(O)=CN(C)C(=O)CCl      22.3                    22.7